Calculated geometry and vibrations (isolated molecules, Å, at the energy minimum):

**O=S(=O)(NC1CCCCC1)c1ccn[nH]1, C9H15N3O2S**

Frequencies (harmonic, cm-1): 27, 41, 59, 92, 125, 167, 194, 231, 266, 284, 328, 347, 402, 408, 440, 448, 482, 512, 549, 582, 594, 643, 670, 710, 799, 815, 816, 856, 901, 902, 908, 928, 934, 942, 1004, 1021, 1052, 1053, 1072, 1095, 1118, 1127, 1128, 1176, 1189, 1222, 1233, 1266, 1282, 1293, 1298, 1327, 1334, 1342, 1374, 1383, 1387, 1389, 1396, 1412, 1440, 1466, 1482, 1487, 1493, 1494, 1499, 1512, 1561, 3008, 3016, 3019, 3025, 3029, 3058, 3082, 3084, 3084, 3088, 3096, 3260, 3282, 3572, 3653
Zero-point energy: 157.5 kcal/mol
Entropy at 298.15 K (vibrations below 60 cm^-1 counted as 60): 488.9 J/(mol K)
Rotational constants (GHz): 0.846, 0.399, 0.311

30
O=S(=O)(NC1CCCCC1)c1ccn[nH]1 C9H15N3O2S
O -0.7668 -2.1643 -2.0383
H -2.7630 1.8334 -0.2158
H -2.9850 -0.5113 0.5512
H -1.2818 2.3215 2.4049
H -2.0697 -0.1408 2.0072
H -0.2228 -1.9147 1.2372
H 1.1608 0.4900 0.1785
H -1.0514 0.0002 -0.8477
C -2.5575 1.5994 0.8330
C 0.2409 0.7058 0.7240
N 1.7282 -0.8796 -2.2476
C -2.1946 0.1227 0.9517
H -1.6893 3.5412 1.2105
C 1.5935 -1.7879 -1.2554
C -0.8939 -0.1801 0.2184
C -1.4259 2.4902 1.3336
H -0.2419 2.4315 -0.4599
C -0.1262 2.1816 0.5990
H -3.4755 1.7996 1.3858
H 0.4249 0.4648 1.7771
C 2.8286 -1.9128 -0.6562
N 2.9744 -0.4082 -2.3518
C 3.6472 -1.0294 -1.3822
H 3.0875 -2.5550 0.1655
H 4.6950 -0.8239 -1.2504
H 1.0183 -0.6223 -2.9118
S 0.0237 -2.4601 -0.8868
O 0.2220 -3.7809 -0.3993
N -0.5871 -1.6095 0.3451
H 0.6874 2.7989 0.9805

**O=C[C@H]1CC[C@H](S(=O)(=O)Nc2nnco2)C1, C8H11N3O4S**

Frequencies (harmonic, cm-1): 21, 43, 48, 52, 89, 115, 141, 156, 222, 274, 290, 297, 331, 337, 388, 429, 481, 540, 573, 580, 640, 646, 694, 730, 779, 810, 822, 836, 870, 882, 927, 933, 950, 961, 981, 984, 994, 1030, 1048, 1094, 1102, 1120, 1181, 1189, 1198, 1212, 1257, 1271, 1283, 1308, 1327, 1338, 1352, 1362, 1391, 1414, 1423, 1434, 1478, 1497, 1509, 1563, 1656, 1774, 2926, 3060, 3070, 3076, 3083, 3112, 3113, 3130, 3143, 3305, 3577
Zero-point energy: 129.0 kcal/mol
Entropy at 298.15 K (vibrations below 60 cm^-1 counted as 60): 511.7 J/(mol K)
Rotational constants (GHz): 0.929, 0.308, 0.263

27
O=C[C@H]1CC[C@H](S(=O)(=O)Nc2nnco2)C1 C8H11N3O4S
C -0.0497 0.5205 1.9606
O 3.1316 0.2738 1.0676
H 0.4344 0.9974 -0.1280
C 2.7325 -0.5503 1.8553
S -1.6445 0.0003 -0.1517
H 1.5619 -1.0439 -0.4749
H -0.4186 -1.4612 2.7462
H -1.0357 0.8502 2.2818
H 1.6683 -2.3803 1.9074
H 0.6455 1.3361 2.1521
C 0.0096 0.1807 0.4517
O -2.2522 -1.1454 0.4458
H 3.2876 -0.7440 2.7914
C 0.4092 -0.7580 2.6615
N -1.3979 -0.4587 -1.7464
H -1.9579 -1.2654 -1.9879
H 0.1600 -1.9582 0.0993
C 1.4559 -1.3319 1.6908
N -1.9359 0.4519 -3.8909
C -0.6753 2.1866 -3.7686
H -0.1390 3.1055 -3.9126
H 0.8034 -0.5730 3.6606
C -1.3422 0.4850 -2.7499
N -1.4753 1.5914 -4.5735
O -0.5189 1.5376 -2.5798
O -2.2793 1.2749 -0.1252
C 0.8222 -1.1216 0.3172

**CSCNS(=O)(=O)c1cccc(C(C)(C)C)c1, C12H19NO2S2**

Frequencies (harmonic, cm-1): 18, 23, 36, 46, 87, 115, 121, 138, 168, 171, 226, 232, 241, 264, 288, 299, 320, 321, 329, 342, 356, 386, 398, 450, 460, 493, 535, 537, 585, 620, 632, 688, 714, 726, 784, 791, 813, 855, 886, 928, 933, 943, 948, 957, 964, 983, 1004, 1014, 1028, 1047, 1055, 1088, 1111, 1122, 1152, 1195, 1206, 1236, 1245, 1246, 1304, 1321, 1322, 1342, 1359, 1389, 1401, 1403, 1432, 1440, 1452, 1474, 1488, 1490, 1491, 1494, 1495, 1509, 1514, 1516, 1528, 1623, 1643, 3029, 3030, 3033, 3034, 3052, 3105, 3107, 3110, 3112, 3114, 3118, 3118, 3145, 3157, 3190, 3200, 3209, 3215, 3564
Zero-point energy: 187.2 kcal/mol
Entropy at 298.15 K (vibrations below 60 cm^-1 counted as 60): 581.3 J/(mol K)
Rotational constants (GHz): 0.569, 0.224, 0.192

36
CSCNS(=O)(=O)c1cccc(C(C)(C)C)c1 C12H19NO2S2
H -2.1767 -1.1702 1.6490
H -0.9003 -1.4195 3.8250
O 1.4317 0.1813 -2.5972
C -0.2889 -2.1868 3.3493
O 2.5796 2.3028 -1.9457
S 1.4968 1.3831 -1.8311
H 0.1803 3.1790 -1.8304
H 1.6738 -3.1083 1.6760
H -1.5258 -1.8366 0.1492
C 1.5735 1.4697 2.1782
N 0.1508 2.2391 -2.2025
H -1.5202 1.5083 -1.0993
C 0.7155 -0.2626 0.1914
C 0.5141 -0.6225 1.5286
S -2.3886 2.5156 -3.0368
H -2.0496 -2.9212 1.4369
H 0.1934 -4.0511 1.4578
H -0.7694 -3.1498 3.5218
H 2.2676 2.7371 0.5741
C -0.1585 -1.9528 1.8469
H 1.9124 2.1300 2.9640
H -1.0451 0.5906 -2.5440
C 0.9512 0.2661 2.5101
C 1.3297 0.9383 -0.1330
C -1.7314 2.2757 -4.6965
H -2.3278 2.8878 -5.3678
H 0.6849 -2.2079 3.8391
H 0.7679 -2.9958 0.1671
H 0.4172 -0.9216 -0.6119
H -0.6944 2.5976 -4.7362
C -1.5620 -1.9677 1.2303
H 0.8184 0.0253 3.5541
H -1.8106 1.2320 -4.9915
C -1.1502 1.5890 -2.1243
C 1.7692 1.8198 0.8520
C 0.6714 -3.0937 1.2476

**OC(O)(C[C@H]1CO1)C(F)(F)F, C5H7F3O3**

Frequencies (harmonic, cm-1): 62, 75, 118, 144, 223, 250, 303, 339, 347, 370, 405, 448, 455, 517, 552, 600, 611, 724, 786, 810, 872, 928, 955, 996, 1072, 1101, 1141, 1163, 1176, 1195, 1225, 1236, 1286, 1292, 1316, 1336, 1398, 1450, 1480, 1495, 1534, 3076, 3122, 3133, 3179, 3221, 3722, 3812
Zero-point energy: 81.6 kcal/mol
Entropy at 298.15 K (vibrations below 60 cm^-1 counted as 60): 421.1 J/(mol K)
Rotational constants (GHz): 2.258, 0.683, 0.670

18
OC(O)(C[C@H]1CO1)C(F)(F)F C5H7F3O3
O -0.7122 -0.0100 -1.5925
C 0.3785 -0.3972 -0.8249
H -2.1394 0.5740 2.9356
F 1.6587 1.2875 -1.9069
F 2.7377 -0.3581 -1.0368
H -0.7292 -1.1398 1.7578
H 0.4089 1.3667 0.3732
H 1.3466 0.0209 1.0418
C -0.7510 -0.1292 1.3733
H -1.3306 1.9083 1.9633
O -2.0415 0.2440 0.8450
F 1.5910 -0.6598 -2.8357
H -1.4535 0.1495 -0.9932
H 0.1880 -2.2073 -1.4293
C -1.5815 0.8595 2.0546
C 1.6096 -0.0212 -1.6649
C 0.4216 0.2898 0.5339
O 0.3981 -1.7776 -0.5943

**C(#C[C@H]1CCN[C@@H]2COCO[C@H]12)c1ccnnn1, C12H14N4O2**

Frequencies (harmonic, cm-1): 11, 30, 39, 88, 119, 145, 170, 204, 232, 279, 304, 336, 353, 372, 412, 424, 450, 476, 494, 536, 549, 567, 578, 618, 668, 686, 757, 792, 802, 859, 870, 907, 928, 933, 951, 978, 997, 1001, 1008, 1025, 1054, 1079, 1092, 1100, 1112, 1118, 1148, 1156, 1161, 1198, 1215, 1225, 1264, 1266, 1285, 1302, 1317, 1328, 1330, 1339, 1357, 1364, 1380, 1404, 1408, 1415, 1425, 1439, 1488, 1498, 1510, 1519, 1528, 1562, 1606, 2304, 2962, 2978, 3004, 3039, 3056, 3061, 3086, 3094, 3105, 3111, 3155, 3198, 3222, 3545
Zero-point energy: 162.8 kcal/mol
Entropy at 298.15 K (vibrations below 60 cm^-1 counted as 60): 510.6 J/(mol K)
Rotational constants (GHz): 1.001, 0.182, 0.160

32
C(#C[C@H]1CCN[C@@H]2COCO[C@H]12)c1ccnnn1 C12H14N4O2
C -2.0296 -0.0194 -0.7486
H -3.1092 1.5305 0.2696
H -0.4986 -1.3975 1.0980
H -4.0991 0.1504 -0.1976
H 3.7611 -1.3946 -1.0683
C -0.5207 -0.3165 1.2338
H -2.0980 -1.0987 -0.8919
O -0.2446 1.5974 3.2860
C 0.7568 1.3285 2.3486
H -2.1359 0.4579 -1.7221
O 0.7099 0.0120 1.8673
C 1.2890 -0.4997 -1.7822
H -3.7283 -0.0581 2.0978
H 1.7107 1.4369 2.8526
N 3.0297 -1.3579 -4.7974
C 0.4265 -0.1104 -1.0315
N 2.0973 -0.9516 -3.9588
H -0.5954 1.4131 -0.0650
H 0.6798 2.0436 1.5187
N 4.2147 -1.7753 -4.3808
H 5.4638 -2.1433 -2.8016
H -2.2619 1.6761 3.4501
N -2.9494 -0.2383 1.4800
C 2.3391 -0.9558 -2.6333
H -1.6182 -0.6243 3.0171
C 4.4783 -1.7907 -3.0709
C -1.6908 0.0393 2.1539
C -1.5216 1.4640 2.6807
C -3.1252 0.4341 0.1979
C 3.5584 -1.3851 -2.1281
C -0.6568 0.3252 -0.1569
H -1.6318 2.2080 1.8830

**C(#C[C@H]1CCN[C@@H]2COCO[C@@H]12)c1ccnnn1, C12H14N4O2**

Frequencies (harmonic, cm-1): 2, 26, 37, 78, 100, 118, 136, 192, 260, 307, 309, 330, 337, 339, 372, 397, 438, 463, 509, 522, 550, 564, 618, 653, 686, 723, 751, 802, 818, 867, 871, 882, 894, 934, 952, 972, 1003, 1007, 1009, 1019, 1051, 1067, 1092, 1101, 1110, 1131, 1145, 1155, 1170, 1179, 1213, 1238, 1247, 1262, 1292, 1302, 1313, 1323, 1329, 1348, 1363, 1375, 1381, 1394, 1410, 1414, 1427, 1438, 1482, 1496, 1502, 1515, 1544, 1563, 1606, 2300, 2981, 2990, 3035, 3037, 3045, 3048, 3061, 3091, 3098, 3104, 3145, 3199, 3223, 3486
Zero-point energy: 162.5 kcal/mol
Entropy at 298.15 K (vibrations below 60 cm^-1 counted as 60): 516.3 J/(mol K)
Rotational constants (GHz): 0.759, 0.223, 0.204

32
C(#C[C@H]1CCN[C@@H]2COCO[C@@H]12)c1ccnnn1 C12H14N4O2
H -0.2140 -1.8213 -3.5418
H 0.1150 1.0193 -1.0086
C -0.1677 -0.7372 0.9284
C 4.0818 -1.8375 2.9903
C -0.9487 1.2737 -2.8718
C 2.3393 -0.9508 1.7084
H -2.1228 2.7769 1.2353
H -2.0921 -1.4829 0.6567
N 3.2372 -0.1682 1.0771
C 2.7331 -1.8301 2.7071
H -3.2791 0.6205 0.9199
H -0.5564 1.9883 1.1274
H 4.5093 -2.4809 3.7460
H 0.7281 -0.5821 -2.6546
C -0.9191 1.0533 -1.3617
C -1.5667 -0.2928 -1.0444
C -1.5429 -0.5598 0.4626
C -1.5887 1.9475 0.7741
H 2.0246 -2.4620 3.2195
N 4.9520 -1.0512 2.3498
H -2.1496 0.4792 2.2648
O -1.0034 0.0297 -3.5681
C -0.2758 -0.9511 -2.8969
H -2.6180 -0.2457 -1.3578
N 4.5120 -0.2328 1.4073
N -1.5681 2.1575 -0.6719
H -2.5192 2.2476 -1.0142
O -0.9277 -1.3673 -1.7130
C 0.9805 -0.8261 1.2936
H -1.8522 1.8155 -3.1513
H -0.0818 1.8524 -3.1975
C -2.2190 0.6184 1.1855